Bond lengths and angles (calculated, isolated molecules, atoms numbered as in the SMILES, hydrogens last)

NN[C@@H]1CCSCC[C@@H]2[C@@H]1OC[C@@H]2S(N)(=O)=O

bond,length (Å)
N1-N2,1.432
N2-C3,1.463
C3-C4,1.522
C4-C5,1.520
C5-S6,1.821
S6-C7,1.817
C7-C8,1.529
C8-C9,1.530
C9-C10,1.554
C10-O11,1.436
O11-C12,1.412
C12-C13,1.524
C13-S14,1.772
S14-N15,1.649
S14=O16,1.429
S14=O17,1.430
C10-C3,1.523
C13-C9,1.549

angle,value (degrees)
N1-N2-C3,110.1
N2-C3-C4,108.5
N2-C3-C10,107.7
C4-C3-C10,113.8
C3-C4-C5,117.4
C4-C5-S6,118.1
C5-S6-C7,103.6
S6-C7-C8,116.2
C7-C8-C9,115.5
C8-C9-C10,112.5
C8-C9-C13,115.7
C10-C9-C13,101.5
C9-C10-O11,107.1
C9-C10-C3,115.3

NN[C@@H]1CCSCC[C@@H]2[C@H]1OC[C@@H]2S(N)(=O)=O

bond,length (Å)
N1-N2,1.431
N2-C3,1.465
C3-C4,1.532
C4-C5,1.521
C5-S6,1.809
S6-C7,1.812
C7-C8,1.532
C8-C9,1.528
C9-C10,1.532
C10-O11,1.431
O11-C12,1.425
C12-C13,1.538
C13-S14,1.774
S14-N15,1.649
S14=O16,1.429
S14=O17,1.428
C10-C3,1.514
C13-C9,1.543

angle,value (degrees)
N1-N2-C3,109.4
N2-C3-C4,108.9
N2-C3-C10,105.7
C4-C3-C10,112.1
C3-C4-C5,116.1
C4-C5-S6,117.8
C5-S6-C7,100.7
S6-C7-C8,116.3
C7-C8-C9,117.4
C8-C9-C10,116.6
C8-C9-C13,112.4
C10-C9-C13,96.3
C9-C10-O11,103.7
C9-C10-C3,121.3